## Conformers (computed, gas phase, atoms numbered as in the SMILES, hydrogens last, ±0.004 eV)

### COC(=O)[C@H]1C[C@H](C(F)(F)F)CCC1=O

conformer	shape	ΔE (eV)
1	C1-O2-C3-O4 1°; O2-C3-C5-C6 -170°; C6-C7-C8-F9 178°	0.000
2	C1-O2-C3-O4 0°; O2-C3-C5-C6 85°; C6-C7-C8-F9 -61°	0.005
3	C1-O2-C3-O4 -5°; O2-C3-C5-C6 156°; C6-C7-C8-F9 176°	0.048

### COC(=O)[C@H]1C[C@@H](C(F)(F)F)CCC1=O

conformer	shape	ΔE (eV)
1	C1-O2-C3-O4 -4°; O2-C3-C5-C6 155°; C6-C7-C8-F9 62°	0.000
2	C1-O2-C3-O4 4°; O2-C3-C5-C6 -42°; C6-C7-C8-F9 -59°	0.033
3	C1-O2-C3-O4 -5°; O2-C3-C5-C6 149°; C6-C7-C8-F9 67°	0.131
4	C1-O2-C3-O4 4°; O2-C3-C5-C6 -52°; C6-C7-C8-F9 -53°	0.152

### C#CCOCOCC(C)=O

conformer	shape	ΔE (eV)
1	C2-C3-O4-C5 -71°; C3-O4-C5-O6 -73°; O4-C5-O6-C7 -63°; C5-O6-C7-C8 92°; O6-C7-C8-C9 -166°	0.000
2	C2-C3-O4-C5 65°; C3-O4-C5-O6 66°; O4-C5-O6-C7 65°; C5-O6-C7-C8 172°; O6-C7-C8-C9 -14°	0.001
3	C2-C3-O4-C5 179°; C3-O4-C5-O6 -74°; O4-C5-O6-C7 -60°; C5-O6-C7-C8 93°; O6-C7-C8-C9 -162°	0.050
4	C2-C3-O4-C5 -64°; C3-O4-C5-O6 -157°; O4-C5-O6-C7 65°; C5-O6-C7-C8 -86°; O6-C7-C8-C9 -33°	0.083
5	C2-C3-O4-C5 -69°; C3-O4-C5-O6 -68°; O4-C5-O6-C7 -68°; C5-O6-C7-C8 175°; O6-C7-C8-C9 178°	0.086

### NC(=O)[C@H](C[C@H](O)CC(=O)Oc1cnncn1)N1CC1

conformer	shape	ΔE (eV)
1	H21-N1-C2-O3 3°; N1-C2-C4-C5 111°; C2-C4-C5-C6 105°; C4-C5-C6-O7 63°; C5-C6-O7-H27 176°	0.000
2	H21-N1-C2-O3 166°; N1-C2-C4-C5 131°; C2-C4-C5-C6 -60°; C4-C5-C6-O7 59°; C5-C6-O7-H27 30°; hydrogen bond O7-H···O3 2.24 Å	0.059
3	H21-N1-C2-O3 176°; N1-C2-C4-C5 108°; C2-C4-C5-C6 -64°; C4-C5-C6-O7 -65°; C5-C6-O7-H27 42°; hydrogen bond O7-H···N18 1.94 Å	0.059
4	H21-N1-C2-O3 177°; N1-C2-C4-C5 107°; C2-C4-C5-C6 105°; C4-C5-C6-O7 59°; C5-C6-O7-H27 174°	0.130
5	H21-N1-C2-O3 173°; N1-C2-C4-C5 19°; C2-C4-C5-C6 -87°; C4-C5-C6-O7 -77°; C5-C6-O7-H27 45°; hydrogen bond N1-H···O10 2.03 Å; hydrogen bond O7-H···N18 1.94 Å	0.158

### CSC[C@H]1CCCOC1

conformer	shape	ΔE (eV)
1	C1-S2-C3-C4 -66°; S2-C3-C4-C5 177°; C3 on C4 equatorial	0.000
2	C1-S2-C3-C4 179°; S2-C3-C4-C5 66°; C3 on C4 equatorial	0.019
3	C1-S2-C3-C4 -178°; S2-C3-C4-C5 173°; C3 on C4 equatorial	0.020
4	C1-S2-C3-C4 95°; S2-C3-C4-C5 176°; C3 on C4 equatorial	0.041
5	C1-S2-C3-C4 -97°; S2-C3-C4-C5 62°; C3 on C4 equatorial	0.043

### CC(O)O

conformer	shape	ΔE (eV)
1	C1-C2-O3-H9 -56°; C1-C2-O4-H10 -180°	0.000
2	C1-C2-O3-H9 168°; C1-C2-O4-H10 -170°	0.112
3	C1-C2-O3-H9 -47°; C1-C2-O4-H10 46°	0.134